**Computed reaction enthalpies from bond strengths (gas phase, 298.15 K, bond dissociation enthalpies in kJ/mol, ±3 kJ/mol)**

N#CC(N)(CCO)Cc1ccncc1 + Cl (hydrogen chloride) → ClCc1ccncc1 + N#CC(N)CCO: ΔH 45.2 kJ/mol
  broken: C-C in N#CC(N)(CCO)Cc1ccncc1 262.2, Cl-H in Cl (hydrogen chloride) 431.1
  formed: C-Cl in ClCc1ccncc1 299.2, C-H in N#CC(N)CCO 348.9